Conformers (computed, isolated molecules, atoms numbered as in the SMILES, hydrogens last, ±0.1 kcal/mol):

**N#C/C=C/C=N\c1cccs1**

conformer: shape | ΔE (kcal/mol)
1: C3-C4-C5-N6 174°; C5-N6-C7-C8 -45° | 0.00
2: C3-C4-C5-N6 -35°; C5-N6-C7-C8 -61° | 4.65

**N#C/C=C\C=N/c1cccs1**

1: C3-C4-C5-N6 172°; C5-N6-C7-C8 -46° | 0.00
2: C3-C4-C5-N6 -171°; C5-N6-C7-C8 -162° | 0.04